Computed enthalpies of homolysis (gas phase, 298.15 K, machine-learned potential, ±2 kJ/mol)

COCC(C)(C)C(N)=O:

bond: radicals formed | enthalpy of homolysis (kJ/mol)
- C-C: [CH2]OC + C[C](C)C(N)=O | 334
- C-C: COC[C](C)C(N)=O + methyl radical ([CH3]) | 348
- C-O: methyl radical ([CH3]) + CC(C)(C[O])C(N)=O | 352
- C-C: COC[C](C)C + N[C]=O | 362
- C-O: methoxy radical (C[O]) + [CH2]C(C)(C)C(N)=O | 366
- C-H: CO[CH]C(C)(C)C(N)=O + hydrogen atom ([H]) | 400
- C-H: [CH2]OCC(C)(C)C(N)=O + hydrogen atom ([H]) | 406
- C-N: COCC(C)(C)[C]=O + amino radical ([NH2]) | 416
- C-H: [CH2]C(C)(COC)C(N)=O + hydrogen atom ([H]) | 427
- N-H: COCC(C)(C)C([NH])=O + hydrogen atom ([H]) | 473

COCC(C)(C)C1CC1:

- C-C: [CH2]OC + C[C](C)C1CC1 | 344
- C-O: methyl radical ([CH3]) + CC(C)(C[O])C1CC1 | 347
- C-C: COC[C](C)C1CC1 + methyl radical ([CH3]) | 359
- C-O: methoxy radical (C[O]) + [CH2]C(C)(C)C1CC1 | 364
- C-H: CO[CH]C(C)(C)C1CC1 + hydrogen atom ([H]) | 401
- C-C: COC[C](C)C + [CH]1CC1 | 402
- C-H: [CH2]OCC(C)(C)C1CC1 + hydrogen atom ([H]) | 402
- C-H: [CH2]C(C)(COC)C1CC1 + hydrogen atom ([H]) | 426
- C-H: COCC(C)(C)[C]1CC1 + hydrogen atom ([H]) | 441
- C-H: COCC(C)(C)C1[CH]C1 + hydrogen atom ([H]) | 453

COCC(C)(C)CN:

- C-C: COC[C](C)C + [CH2]N | 339
- C-O: methyl radical ([CH3]) + CC(C)(CN)C[O] | 346
- C-C: [CH2]OC + C[C](C)CN | 356
- C-N: [CH2]C(C)(C)COC + amino radical ([NH2]) | 362
- C-O: methoxy radical (C[O]) + [CH2]C(C)(C)CN | 363
- C-C: COC[C](C)CN + methyl radical ([CH3]) | 372
- C-H: COCC(C)(C)[CH]N + hydrogen atom ([H]) | 384
- C-H: CO[CH]C(C)(C)CN + hydrogen atom ([H]) | 401
- C-H: [CH2]OCC(C)(C)CN + hydrogen atom ([H]) | 402
- N-H: COCC(C)(C)C[NH] + hydrogen atom ([H]) | 413
- C-H: [CH2]C(C)(CN)COC + hydrogen atom ([H]) | 427

COCC(C)(C)Cl:

- C-O: methyl radical ([CH3]) + CC(C)(Cl)C[O] | 349
- C-C: [CH2]OC + C[C](C)Cl | 353
- C-O: methoxy radical (C[O]) + [CH2]C(C)(C)Cl | 359
- C-Cl: COC[C](C)C + chlorine atom ([Cl]) | 360
- C-C: COC[C](C)Cl + methyl radical ([CH3]) | 372
- C-H: CO[CH]C(C)(C)Cl + hydrogen atom ([H]) | 394
- C-H: [CH2]OCC(C)(C)Cl + hydrogen atom ([H]) | 404
- C-H: [CH2]C(C)(Cl)COC + hydrogen atom ([H]) | 428

COCC(C)(C)N:

- C-C: [CH2]OC + C[C](C)N | 335
- C-C: COC[C](C)N + methyl radical ([CH3]) | 345
- C-O: methyl radical ([CH3]) + CC(C)(N)C[O] | 350
- C-O: methoxy radical (C[O]) + [CH2]C(C)(C)N | 363
- C-N: COC[C](C)C + amino radical ([NH2]) | 366
- C-H: CO[CH]C(C)(C)N + hydrogen atom ([H]) | 401
- C-H: [CH2]OCC(C)(C)N + hydrogen atom ([H]) | 403
- N-H: COCC(C)(C)[NH] + hydrogen atom ([H]) | 423
- C-H: [CH2]C(C)(N)COC + hydrogen atom ([H]) | 429

COCC(C)(C)N(C)C:

- C-N: COC[C](C)C + C[N]C | 312
- C-N: C[N]C(C)(C)COC + methyl radical ([CH3]) | 314
- C-C: [CH2]OC + C[C](C)N(C)C | 321
- C-O: methyl radical ([CH3]) + CN(C)C(C)(C)C[O] | 332
- C-C: COC[C](C)N(C)C + methyl radical ([CH3]) | 333
- C-O: methoxy radical (C[O]) + [CH2]C(C)(C)N(C)C | 356
- C-H: [CH2]N(C)C(C)(C)COC + hydrogen atom ([H]) | 380
- C-H: CO[CH]C(C)(C)N(C)C + hydrogen atom ([H]) | 395
- C-H: [CH2]OCC(C)(C)N(C)C + hydrogen atom ([H]) | 402
- C-H: [CH2]C(C)(COC)N(C)C + hydrogen atom ([H]) | 425

COCC(C)(C)NC(C)=O:

- C-C: [CH2]OC + C[C](C)NC(C)=O | 346
- C-O: methyl radical ([CH3]) + CC(=O)NC(C)(C)C[O] | 348
- C-C: COC[C](C)NC(C)=O + methyl radical ([CH3]) | 353
- C-C: COCC(C)(C)N[C]=O + methyl radical ([CH3]) | 364
- C-O: methoxy radical (C[O]) + [CH2]C(C)(C)NC(C)=O | 370
- C-N: COC[C](C)C + CC([NH])=O | 402
- C-N: COCC(C)(C)[NH] + acetyl radical (C[C]=O) | 402
- C-H: CO[CH]C(C)(C)NC(C)=O + hydrogen atom ([H]) | 404
- C-H: [CH2]OCC(C)(C)NC(C)=O + hydrogen atom ([H]) | 405
- C-H: [CH2]C(=O)NC(C)(C)COC + hydrogen atom ([H]) | 411
- C-H: [CH2]C(C)(COC)NC(C)=O + hydrogen atom ([H]) | 430
- N-H: COCC(C)(C)[N]C(C)=O + hydrogen atom ([H]) | 448

COCC(C)(C)S:

- C-S: COC[C](C)C + sulfanyl radical ([SH]) | 312
- C-C: [CH2]OC + C[C](C)S | 339
- C-O: methyl radical ([CH3]) + CC(C)(S)C[O] | 349
- C-C: COC[C](C)S + methyl radical ([CH3]) | 352
- C-O: methoxy radical (C[O]) + [CH2]C(C)(C)S | 358
- S-H: COCC(C)(C)[S] + hydrogen atom ([H]) | 369
- C-H: CO[CH]C(C)(C)S + hydrogen atom ([H]) | 394
- C-H: [CH2]OCC(C)(C)S + hydrogen atom ([H]) | 404
- C-H: [CH2]C(C)(S)COC + hydrogen atom ([H]) | 427